Computed bond lengths and angles (gas phase, atoms numbered as in the SMILES, hydrogens last):

NC(=O)C/C=N/CCc1ccccc1

bond     length (Å)
N1-C2    1.355
C2=O3    1.216
C2-C4    1.525
C4-C5    1.494
C5=N6    1.269
N6-C7    1.451
C7-C8    1.529
C8-C9    1.505
C9:C10   1.394
C10:C11  1.393
C11:C12  1.390
C12:C13  1.392
C13:C14  1.390
C14:C9   1.397

angle        value (degrees)
N1-C2-O3     123.1
N1-C2-C4     114.8
O3-C2-C4     122.1
C2-C4-C5     112.6
C4-C5-N6     121.7
C5-N6-C7     117.1
N6-C7-C8     109.7
C7-C8-C9     112.6
C8-C9-C10    120.8
C8-C9-C14    120.7
C10-C9-C14   118.5
C9-C10-C11   120.9
C10-C11-C12  120.1
C11-C12-C13  119.5

COC(COC(C)=O)(OC)C(F)(F)F

bond     length (Å)
C1-O2    1.428
O2-C3    1.388
C3-C4    1.534
C4-O5    1.421
O5-C6    1.349
C6-C7    1.497
C6=O8    1.203
C3-O9    1.394
O9-C10   1.428
C3-C11   1.548
C11-F12  1.334
C11-F13  1.327
C11-F14  1.336

angle       value (degrees)
C1-O2-C3    115.7
O2-C3-C4    114.4
O2-C3-O9    114.3
O2-C3-C11   103.9
C4-C3-O9    102.4
C4-C3-C11   110.9
O9-C3-C11   111.2
C3-C4-O5    111.5
C4-O5-C6    117.5
O5-C6-C7    110.2
O5-C6-O8    124.1
C7-C6-O8    125.7
C3-O9-C10   117.9
C3-C11-F12  111.6

Cc1ccc(C[C@@H](O)C(C)(C)C)cc1

bond     length (Å)
C1-C2    1.503
C2:C3    1.392
C3:C4    1.393
C4:C5    1.394
C5-C6    1.504
C6-C7    1.532
C7-O8    1.422
C7-C9    1.536
C9-C10   1.528
C9-C11   1.527
C9-C12   1.529
C5:C13   1.396
C13:C14  1.388
C14:C2   1.396

angle      value (degrees)
C1-C2-C3   121.2
C1-C2-C14  120.8
C3-C2-C14  118.0
C2-C3-C4   121.0
C3-C4-C5   121.0
C4-C5-C6   121.4
C4-C5-C13  118.0
C6-C5-C13  120.6
C5-C6-C7   110.9
C6-C7-O8   110.0
C6-C7-C9   115.1
O8-C7-C9   107.5
C7-C9-C10  109.6
C7-C9-C11  111.5

CS[C@@H]1C(=O)NC(=O)[C@@H]1C(F)F

bond     length (Å)
C1-S2    1.801
S2-C3    1.820
C3-C4    1.520
C4=O5    1.204
C4-N6    1.384
N6-C7    1.385
C7=O8    1.200
C7-C9    1.527
C9-C10   1.511
C10-F11  1.359
C10-F12  1.350
C9-C3    1.533

angle      value (degrees)
C1-S2-C3   99.7
S2-C3-C4   107.1
S2-C3-C9   111.0
C4-C3-C9   103.1
C3-C4-O5   127.6
C3-C4-N6   106.8
O5-C4-N6   125.6
C4-N6-C7   114.3
N6-C7-O8   125.7
N6-C7-C9   105.8
O8-C7-C9   128.5
C7-C9-C10  114.3
C7-C9-C3   103.6
C10-C9-C3  117.2

CC(=O)c1oncc1OC(=O)c1nncc2c(CN)coc12

bond     length (Å)
C1-C2    1.500
C2=O3    1.213
C2-C4    1.476
C4:O5    1.349
O5:N6    1.386
N6:C7    1.309
C7:C8    1.413
C8-O9    1.360
O9-C10   1.363
C10=O11  1.196
C10-C12  1.486
C12:N13  1.331
N13:N14  1.336
N14:C15  1.331
C15:C16  1.395
C16:C17  1.442
C17-C18  1.491
C18-N19  1.462
C17:C20  1.353
C20:O21  1.372
O21:C22  1.349
C8:C4    1.361
C22:C12  1.393
C22:C16  1.387

angle       value (degrees)
C1-C2-O3    123.8
C1-C2-C4    117.2
O3-C2-C4    119.0
C2-C4-O5    119.3
C2-C4-C8    132.0
O5-C4-C8    108.7
C4-O5-N6    109.4
O5-N6-C7    106.1
N6-C7-C8    111.1
C7-C8-O9    125.9
C7-C8-C4    104.7
O9-C8-C4    129.3
C8-O9-C10   115.9
O9-C10-O11  124.3

COc1ccnn1C(=O)c1c(S)cccc1CCOC(F)(F)F

bond     length (Å)
C1-O2    1.425
O2-C3    1.325
C3:C4    1.372
C4:C5    1.416
C5:N6    1.316
N6:N7    1.374
N7-C8    1.408
C8=O9    1.202
C8-C10   1.501
C10:C11  1.397
C11-S12  1.776
C11:C13  1.392
C13:C14  1.389
C14:C15  1.389
C15:C16  1.393
C16-C17  1.506
C17-C18  1.517
C18-O19  1.441
O19-C20  1.334
C20-F21  1.341
C20-F22  1.321
C20-F23  1.339
N7:C3    1.377
C16:C10  1.399

angle       value (degrees)
C1-O2-C3    113.7
O2-C3-C4    132.8
O2-C3-N7    119.9
C4-C3-N7    107.3
C3-C4-C5    104.1
C4-C5-N6    113.0
C5-N6-N7    104.5
N6-N7-C8    120.0
N6-N7-C3    111.1
C8-N7-C3    128.9
N7-C8-O9    121.5
N7-C8-C10   115.4
O9-C8-C10   123.0
C8-C10-C11  120.5